Vibrations, computed (gas phase, harmonic)

CC(=O)NC[C@H](O)[C@H](O)C(N)=O, C6H12N2O4:

Vibrational wavenumbers, cm⁻¹: 54, 57, 71, 89, 108, 165, 195, 252, 278, 322, 353, 372, 390, 433, 451, 506, 539, 572, 611, 632, 650, 672, 712, 727, 736, 847, 917, 952, 1000, 1021, 1064, 1104, 1108, 1131, 1154, 1158, 1263, 1273, 1302, 1314, 1323, 1378, 1388, 1403, 1413, 1478, 1481, 1482, 1493, 1496, 1577, 1604, 1709, 1739, 2994, 3018, 3061, 3085, 3145, 3148, 3152, 3558, 3596, 3636, 3657, 3741
Zero-point energy: 5.413 eV
Entropy at 298.15 K (vibrations below 60 cm^-1 counted as 60): 467.8 J/(mol K)
Rotational constants (GHz): 1.538, 0.596, 0.515

CC(=O)NC[C@H](O)[C@@H](O)C(N)=O, C6H12N2O4:

Vibrational wavenumbers, cm⁻¹: 55, 63, 79, 92, 115, 153, 174, 239, 275, 319, 334, 377, 415, 447, 507, 510, 515, 543, 598, 620, 630, 660, 690, 712, 796, 848, 910, 938, 992, 1020, 1064, 1094, 1121, 1142, 1150, 1155, 1249, 1256, 1280, 1312, 1335, 1380, 1392, 1404, 1413, 1448, 1479, 1480, 1486, 1495, 1580, 1659, 1716, 1753, 2998, 3061, 3072, 3082, 3144, 3152, 3154, 3420, 3636, 3654, 3676, 3762
Zero-point energy: 5.411 eV
Entropy at 298.15 K (vibrations below 60 cm^-1 counted as 60): 467.5 J/(mol K)
Rotational constants (GHz): 1.308, 0.678, 0.537

CN(C)[C@H](CCCO)Oc1cnc[nH]1, C9H17N3O2:

Vibrational wavenumbers, cm⁻¹: 31, 42, 54, 74, 93, 141, 181, 198, 208, 230, 241, 272, 307, 357, 380, 420, 468, 477, 501, 519, 570, 668, 673, 763, 767, 782, 789, 801, 834, 906, 922, 938, 987, 996, 1037, 1063, 1069, 1097, 1112, 1121, 1126, 1132, 1151, 1190, 1202, 1258, 1261, 1270, 1285, 1300, 1336, 1353, 1390, 1394, 1402, 1409, 1436, 1445, 1464, 1472, 1480, 1491, 1496, 1511, 1512, 1514, 1517, 1529, 1534, 1629, 2973, 3010, 3017, 3027, 3044, 3055, 3075, 3089, 3096, 3099, 3106, 3133, 3148, 3264, 3269, 3555, 3678
Zero-point energy: 7.328 eV
Entropy at 298.15 K (vibrations below 60 cm^-1 counted as 60): 505.0 J/(mol K)
Rotational constants (GHz): 1.215, 0.395, 0.337

O/C=C/C=C/C=C/C(F)(F)F, C7H7F3O:

Vibrational wavenumbers, cm⁻¹: 38, 63, 71, 120, 169, 188, 251, 252, 312, 367, 436, 438, 474, 491, 548, 582, 619, 694, 811, 847, 880, 886, 938, 976, 1022, 1121, 1132, 1168, 1174, 1194, 1230, 1274, 1305, 1327, 1331, 1342, 1360, 1420, 1653, 1697, 1713, 3142, 3149, 3154, 3174, 3196, 3207, 3817
Zero-point energy: 3.518 eV
Entropy at 298.15 K (vibrations below 60 cm^-1 counted as 60): 440.8 J/(mol K)
Rotational constants (GHz): 4.630, 0.272, 0.269

O/C=C/C=C\C=C\C(F)(F)F, C7H7F3O:

Vibrational wavenumbers, cm⁻¹: 28, 62, 102, 107, 168, 172, 234, 265, 324, 383, 427, 457, 503, 520, 550, 590, 664, 696, 778, 844, 861, 882, 946, 983, 1010, 1046, 1136, 1148, 1170, 1197, 1244, 1269, 1298, 1323, 1336, 1356, 1386, 1468, 1637, 1699, 1707, 3154, 3164, 3178, 3194, 3199, 3206, 3818
Zero-point energy: 3.527 eV
Entropy at 298.15 K (vibrations below 60 cm^-1 counted as 60): 439.0 J/(mol K)
Rotational constants (GHz): 2.637, 0.346, 0.323

O=C(Nc1cccc(Cl)c1)[C@]1(/C=N/O)CS1, C10H9ClN2O2S:

Vibrational wavenumbers, cm⁻¹: 18, 41, 66, 75, 104, 162, 175, 186, 189, 235, 262, 277, 342, 375, 383, 386, 423, 436, 448, 482, 578, 594, 624, 675, 691, 705, 716, 738, 791, 800, 872, 898, 920, 928, 945, 956, 992, 1000, 1010, 1013, 1093, 1102, 1128, 1183, 1186, 1258, 1267, 1295, 1320, 1337, 1359, 1448, 1451, 1461, 1520, 1603, 1647, 1656, 1695, 1750, 3130, 3136, 3192, 3196, 3221, 3243, 3263, 3486, 3838
Zero-point energy: 4.896 eV
Entropy at 298.15 K (vibrations below 60 cm^-1 counted as 60): 518.0 J/(mol K)
Rotational constants (GHz): 0.738, 0.213, 0.173